## Proton affinities, calculated (isolated molecules, 298.15 K, from a machine-learned potential, ±0.5 kcal/mol)

### C=COCC(=C)C(C)=O

| ion formed | atom | proton affinity (kcal/mol) |
| --- | --- | --- |
| C=COCC(=C)C(C)=[OH+] | O | 206.8 |

### C=COCC(=C)C(C)C

| ion formed | atom | proton affinity (kcal/mol) |
| --- | --- | --- |
| C=C[OH+]CC(=C)C(C)C | O | 189.9 |

### C=COCC(=C)C1CC1

| ion formed | atom | proton affinity (kcal/mol) |
| --- | --- | --- |
| C=C[OH+]CC(=C)C1CC1 | O | 193.1 |

### C=COCC(=C)C1CO1

| ion formed | atom | proton affinity (kcal/mol) |
| --- | --- | --- |
| C=COCC(=C)C1C[OH+]1 | O | 205.2 |
| C=C[OH+]CC(=C)C1CO1 | O | 203.4 |

### C=COCC(=C)CC

| ion formed | atom | proton affinity (kcal/mol) |
| --- | --- | --- |
| C=C[OH+]CC(=C)CC | O | 189.4 |

### C=COCC(=C)CCO

| ion formed | atom | proton affinity (kcal/mol) |
| --- | --- | --- |
| C=C[OH+]CC(=C)CCO | O | 208.7 |
| C=COCC(=C)CC[OH2+] | O | 206.5 |